# Computed bond dissociation enthalpies of CC(C=O)CCS(C)(=O)=O (isolated molecules, 298.15 K, ±2 kJ/mol)

bond	radicals formed	bond dissociation enthalpy (kJ/mol)
C-S	CC(C=O)CC[S](=O)=O + [CH3]	300.1
C-S	[CH2]CC(C)C=O + C[S](=O)=O	308.4
C-C	C[CH]C=O + [CH2]CS(C)(=O)=O	330.3
C-C	[CH3] + CS(=O)(=O)CC[CH]C=O	338.3
C-C	C[CH]CCS(C)(=O)=O + [CH]=O	349.7
C-H	C[C](C=O)CCS(C)(=O)=O + [H]	359.6
C-H	CC([C]=O)CCS(C)(=O)=O + [H]	379.0
C-C	[CH2]C(C)C=O + [CH2]S(C)(=O)=O	393.4
C-H	CC([CH]CS(C)(=O)=O)C=O + [H]	412.2
C-H	CC(C=O)C[CH]S(C)(=O)=O + [H]	420.1
C-H	[CH2]C(C=O)CCS(C)(=O)=O + [H]	425.7
C-H	[CH2]S(=O)(=O)CCC(C)C=O + [H]	437.7